Calculated positions (Å), relaxed positions (Å), forces (eV/Å, ±0.009) and work on the way back, half of force times distance (eV), a distorted molecule. Atoms in the order of the SMILES, hydrogens last

# C=CC(=S)CN(C)C

atom	x (Å)	y (Å)	z (Å)	x0 (Å)	y0 (Å)	z0 (Å)	Fx (eV/Å)	Fy (eV/Å)	Fz (eV/Å)	work (eV)
C1	2.132	-1.283	0.203	2.132	-1.283	0.203	0.030	-0.024	-0.029	0.000
C2	2.250	0.007	0.548	2.250	0.007	0.548	-0.036	-0.061	0.073	0.000
C3	1.133	0.875	0.904	1.133	0.875	0.904	0.328	0.627	-0.493	0.000
S4	1.407	2.423	1.347	1.407	2.423	1.347	0.177	0.127	0.153	0.000
C5	-0.270	0.396	0.841	-0.272	0.313	0.913	0.074	-3.845	2.870	0.263
N6	-0.700	-0.202	-0.381	-0.700	-0.202	-0.381	-0.065	0.505	-0.852	0.000
C7	-2.002	-0.830	-0.240	-2.002	-0.830	-0.240	0.042	0.034	0.108	0.000
C8	-0.760	0.863	-1.368	-0.760	0.863	-1.368	-0.138	-0.089	-0.501	0.000
H9	1.167	-1.758	0.117	1.167	-1.758	0.117	-0.016	-0.005	0.013	0.000
H10	3.012	-1.869	-0.024	3.012	-1.869	-0.024	-0.017	0.013	-0.001	0.000
H11	3.226	0.473	0.597	3.226	0.473	0.597	-0.040	0.000	0.025	0.000
H12	-0.299	-0.516	1.628	-0.299	-0.516	1.628	0.121	1.741	-1.286	0.000
H13	-0.947	1.098	1.281	-0.947	1.098	1.281	-0.512	0.919	-0.055	0.000
H14	-1.940	-1.651	0.473	-1.940	-1.651	0.473	0.018	0.013	0.023	0.000
H15	-2.316	-1.232	-1.202	-2.316	-1.232	-1.202	0.036	0.021	0.000	0.000
H16	-2.771	-0.125	0.107	-2.771	-0.125	0.107	0.001	0.007	0.006	0.000
H17	-1.451	1.666	-1.070	-1.451	1.666	-1.070	0.003	-0.021	0.000	0.000
H18	0.227	1.298	-1.512	0.227	1.298	-1.512	-0.008	-0.015	0.008	0.000
H19	-1.095	0.450	-2.318	-1.095	0.450	-2.318	-0.001	0.052	-0.061	0.000

Sum of the work: 0.263 eV. Energy above the relaxed shape: 0.284 eV